A distorted molecule: calculated positions (Å) and forces (kcal/mol/Å, ±0.2); atoms in the order of the SMILES, hydrogens last

C#C[C@H](C=C)N/C=C\C(C)C:

Energy above the relaxed shape: 20.5 kcal/mol

atom x y z Fx Fy Fz
C1 -2.012 -2.115 1.416 -328.1 -214.3 -127.6
C2 -1.135 -1.546 1.758 269.6 176.0 104.6
C3 0.047 -0.761 2.149 -1.2 -1.2 0.1
C4 -0.233 0.209 3.266 0.4 -0.2 -0.4
C5 -1.411 0.378 3.859 -0.1 -0.1 -0.2
N6 0.629 -0.025 1.028 0.2 0.4 0.2
C7 1.141 -0.802 -0.017 -0.6 0.5 1.4
C8 1.075 -0.522 -1.323 0.1 0.0 -1.1
C9 0.382 0.653 -1.947 0.3 0.0 -0.7
C10 -0.451 0.204 -3.145 0.5 0.6 0.2
C11 1.394 1.721 -2.365 0.1 -0.7 0.0
H12 -2.938 -2.728 1.054 58.6 38.8 22.9
H13 0.816 -1.460 2.489 0.4 0.3 0.2
H14 0.626 0.801 3.558 -0.1 0.1 0.1
H15 -2.273 -0.207 3.567 0.2 0.5 0.2
H16 -1.534 1.103 4.650 0.1 -0.3 0.0
H17 0.000 0.699 0.710 0.2 -0.2 -0.2
H18 1.672 -1.682 0.323 0.2 -0.3 -0.1
H19 1.598 -1.189 -1.998 0.0 0.1 0.2
H20 -0.300 1.102 -1.218 -0.2 0.0 0.2
H21 -0.957 1.052 -3.608 0.0 -0.1 0.0
H22 -1.201 -0.528 -2.849 -0.2 -0.3 0.0
H23 0.192 -0.255 -3.898 -0.1 0.0 0.0
H24 0.895 2.581 -2.811 -0.2 0.2 -0.1
H25 2.085 1.311 -3.104 -0.1 0.2 0.2
H26 1.980 2.060 -1.512 -0.2 0.1 0.0